Calculated reaction enthalpies from bond strengths (isolated molecules, 298.15 K, bond dissociation enthalpies in kJ/mol, machine-learned potential, ±2 kJ/mol)

O=[N+]([O-])OCC[SiH3] + chloromethane, CCl -> methyl nitrate, CO[N+](=O)[O-] + [SiH3]CCCl; broken O-C in O=[N+]([O-])OCC[SiH3] 340, C-Cl in chloromethane, CCl 350; formed O-C in methyl nitrate, CO[N+](=O)[O-] 341, C-Cl in [SiH3]CCCl 345; ΔH 690 - 686 = 4 kJ/mol